# Electron affinities of radicals (calculated, gas phase, 298.15 K, ±2 kJ/mol)

radical,anion,electron affinity (kJ/mol)
C=C[C](N)C(=O)OCC,C=C[C-](N)C(=O)OCC,127
C=CC([NH])C(=O)OCC,C=CC([NH-])C(=O)OCC,130